## Reaction enthalpies from bond strengths (calculated, gas phase, 298.15 K, bond dissociation enthalpies in kJ/mol, ±2 kJ/mol)

SC1CCCC(Cl)C1 + C (methane) -> CCl (chloromethane) + SC1CCCCC1 (mercaptocyclohexane)
Broken: Cl-C in SC1CCCC(Cl)C1 358, C-H in C (methane) 438
Formed: Cl-C in CCl (chloromethane) 350, C-H in SC1CCCCC1 (mercaptocyclohexane) 414
ΔH = 796 - 764 = 32 kJ/mol